## Reaction thermochemistry (calculated, gas phase, 298.15 K, machine-learned potential, ±0.7 kcal/mol)

reaction                                                                                                       heat of reaction (kcal/mol)  Gibbs energy of reaction (kcal/mol)
CP(C)c1cc(S)no1 + chlorine, ClCl ⇌ CP(C)c1onc(S)c1Cl + hydrogen chloride, Cl                                   -24.6                        -24.0
CP(C)c1cc(S)no1 + nitric acid, O[N+](=O)[O-] ⇌ CP(C)c1onc(S)c1[N+](=O)[O-] + water, O                          -25.3                        -23.2
CP(C)c1cc(S)no1 + chlorine, ClCl ⇌ CP(CCl)c1cc(S)no1 + hydrogen chloride, Cl                                   -25.2                        -24.8
CP(C)c1ccon1 + nitric acid, O[N+](=O)[O-] ⇌ CP(C)c1cc([N+](=O)[O-])on1 + water, O                              -21.9                        -20.6
CP(C)c1ccon1 + chlorine, ClCl ⇌ CP(CCl)c1ccon1 + hydrogen chloride, Cl                                         -26.8                        -26.2
CP(C)c1ccon1 + nitric acid, O[N+](=O)[O-] ⇌ CP(C)c1nocc1[N+](=O)[O-] + water, O                                -26.0                        -24.2
CP(C)c1ccon1 + chlorine, ClCl ⇌ CP(C)c1nocc1Cl + hydrogen chloride, Cl                                         -25.9                        -25.3
CS(=O)(=O)c1cc(Br)on1 + nitric acid, O[N+](=O)[O-] ⇌ CS(=O)(=O)c1noc(Br)c1[N+](=O)[O-] + water, O              -16.6                        -14.8
CS(=O)(=O)c1cc(Br)on1 + hydrogen chloride, Cl ⇌ CS(=O)(=O)c1cc(Cl)on1 + hydrogen bromide, Br                   0.9                          0.9
CS(=O)(=O)c1cc(Br)on1 + chlorine, ClCl ⇌ O=S(=O)(CCl)c1cc(Br)on1 + hydrogen chloride, Cl                       -21.8                        -21.0
CS(=O)(=O)c1cc(Br)on1 + chlorine, ClCl ⇌ CS(=O)(=O)c1noc(Br)c1Cl + hydrogen chloride, Cl                       -22.2                        -21.7
CS(=O)(=O)c1cc(C(F)(F)F)no1 + nitric acid, O[N+](=O)[O-] ⇌ CS(=O)(=O)c1onc(C(F)(F)F)c1[N+](=O)[O-] + water, O  -14.5                        -12.5
CS(=O)(=O)c1cc(C(F)(F)F)no1 + chlorine, ClCl ⇌ O=S(=O)(CCl)c1cc(C(F)(F)F)no1 + hydrogen chloride, Cl           -21.9                        -21.2
CS(=O)(=O)c1cc(C(F)(F)F)no1 + methane, C ⇌ Cc1cc(S(C)(=O)=O)on1 + fluoroform, FC(F)F                           -3.5                         -5.6
CS(=O)(=O)c1cc(C(F)(F)F)no1 + chlorine, ClCl ⇌ CS(=O)(=O)c1onc(C(F)(F)F)c1Cl + hydrogen chloride, Cl           -20.7                        -20.0
CS(=O)(=O)c1cc(C(N)=O)no1 + chlorine, ClCl ⇌ NC(=O)c1cc(S(=O)(=O)CCl)on1 + hydrogen chloride, Cl               -22.1                        -21.3
CS(=O)(=O)c1cc(C(N)=O)no1 + chlorine, ClCl ⇌ CS(=O)(=O)c1onc(C(N)=O)c1Cl + hydrogen chloride, Cl               -19.9                        -19.2
CS(=O)(=O)c1cc(C(N)=O)no1 + methane, C ⇌ Cc1cc(S(C)(=O)=O)on1 + formamide, NC=O                                5.6                          3.0
CS(=O)(=O)c1cc(C(N)=O)no1 + nitric acid, O[N+](=O)[O-] ⇌ CS(=O)(=O)c1onc(C(N)=O)c1[N+](=O)[O-] + water, O      -14.3                        -12.7
CS(=O)(=O)c1cc(C(N)=O)on1 + chlorine, ClCl ⇌ CS(=O)(=O)c1noc(C(N)=O)c1Cl + hydrogen chloride, Cl               -20.9                        -20.3
CS(=O)(=O)c1cc(C(N)=O)on1 + nitric acid, O[N+](=O)[O-] ⇌ CS(=O)(=O)c1noc(C(N)=O)c1[N+](=O)[O-] + water, O      -15.2                        -12.9
CS(=O)(=O)c1cc(C(N)=O)on1 + water, O ⇌ CS(=O)(=O)c1cc(C(=O)O)on1 + ammonia, N                                  4.8                          5.1
CS(=O)(=O)c1cc(C(N)=O)on1 + chlorine, ClCl ⇌ NC(=O)c1cc(S(=O)(=O)CCl)no1 + hydrogen chloride, Cl               -21.9                        -21.1